Geometry of COCCNC(=O)Cc1ccc(C#N)cc1, C12H14N2O2 (calculated, isolated molecules, Å, at the energy minimum)

30
C12H14N2O2
N -4.1830 -2.0285 -2.3654
C -0.8478 -0.3800 1.5250
C 1.8753 1.2829 -1.1600
C -2.6371 0.0850 -0.0329
N 2.0770 0.5676 1.1562
H -1.7850 1.5356 1.2947
C 0.1412 0.1216 2.5473
C 0.7725 -0.2574 -2.5327
H 2.0055 -0.4215 0.9819
H 3.6986 0.9053 -0.0917
C -1.6806 -2.1341 0.0822
H 0.7128 -0.7094 2.9591
H 2.3483 1.8558 -1.9655
C -2.5916 -1.2393 -0.4772
H -3.3480 0.7709 -0.4703
C -3.4761 -1.6769 -1.5179
C 2.7145 1.3293 0.0982
H 0.8893 1.7172 -0.9581
H 0.7354 -1.3187 -2.7603
H -1.6521 -3.1568 -0.2643
H 2.8268 2.3551 0.4385
H -0.3648 0.6421 3.3568
O 0.8417 2.3230 1.9010
H -0.2124 0.0728 -2.1886
O 1.7438 -0.0749 -1.5259
H -0.1092 -2.3948 1.5102
C -1.7682 0.5070 0.9601
C -0.8161 -1.6990 1.0778
C 1.0544 1.1246 1.8609
H 1.0349 0.2955 -3.4391

Rotational constants (GHz): 0.803, 0.364, 0.293